Effects of one substituent, calculated (isolated molecules, 298.15 K, ±2 kJ/mol)

Bond dissociation enthalpy

{"substituent": "dimethylamino", "molecule": "CCCC(N)CN(C)C", "product": "[CH2]CC + CN(C)C[CH]N", "bond_dissociation_enthalpy_kj_per_mol": 338}
{"substituent": "phenyl", "molecule": "CCCC(N)Cc1ccccc1", "product": "[CH2]CC + N[CH]Cc1ccccc1", "bond_dissociation_enthalpy_kj_per_mol": 347}
{"substituent": "methyl", "molecule": "CCCC(N)CC", "product": "[CH2]CC + CC[CH]N", "bond_dissociation_enthalpy_kj_per_mol": 344}
{"substituent": "amino", "molecule": "CCCC(N)CN", "product": "[CH2]CC + N[CH]CN", "bond_dissociation_enthalpy_kj_per_mol": 341}
{"substituent": "methylthio", "molecule": "CCCC(N)CSC", "product": "[CH2]CC + CSC[CH]N", "bond_dissociation_enthalpy_kj_per_mol": 337}
{"substituent": "vinyl", "molecule": "C=CCC(N)CCC", "product": "C=CC[CH]N + [CH2]CC", "bond_dissociation_enthalpy_kj_per_mol": 344}
{"substituent": "methoxy", "molecule": "CCCC(N)COC", "product": "[CH2]CC + COC[CH]N", "bond_dissociation_enthalpy_kj_per_mol": 344}
{"substituent": "hydroxymethyl", "molecule": "CCCC(N)CCO", "product": "[CH2]CC + N[CH]CCO", "bond_dissociation_enthalpy_kj_per_mol": 344}
{"substituent": "methylsulfonyl", "molecule": "CCCC(N)CS(C)(=O)=O", "product": "[CH2]CC + CS(=O)(=O)C[CH]N", "bond_dissociation_enthalpy_kj_per_mol": 329}
{"substituent": "acetoxy", "molecule": "CCCC(N)COC(C)=O", "product": "[CH2]CC + CC(=O)OC[CH]N", "bond_dissociation_enthalpy_kj_per_mol": 333}
{"substituent": "isopropyl", "molecule": "CCCC(N)CC(C)C", "product": "[CH2]CC + CC(C)C[CH]N", "bond_dissociation_enthalpy_kj_per_mol": 342}
{"substituent": "ethyl", "molecule": "CCCC(N)CCC", "product": "[CH2]CC + CCC[CH]N", "bond_dissociation_enthalpy_kj_per_mol": 344}
{"substituent": "acetamido", "molecule": "CCCC(N)CNC(C)=O", "product": "[CH2]CC + CC(=O)NC[CH]N", "bond_dissociation_enthalpy_kj_per_mol": 341}
{"substituent": "H", "molecule": "CCCC(C)N", "product": "[CH2]CC + C[CH]N", "bond_dissociation_enthalpy_kj_per_mol": 344}
{"substituent": "ethynyl", "molecule": "C#CCC(N)CCC", "product": "C#CC[CH]N + [CH2]CC", "bond_dissociation_enthalpy_kj_per_mol": 348}
{"substituent": "bromo", "molecule": "CCCC(N)CBr", "product": "[CH2]CC + N[CH]CBr", "bond_dissociation_enthalpy_kj_per_mol": 323}
{"substituent": "methoxycarbonyl", "molecule": "CCCC(N)CC(=O)OC", "product": "[CH2]CC + COC(=O)C[CH]N", "bond_dissociation_enthalpy_kj_per_mol": 345}
{"substituent": "cyclopropyl", "molecule": "CCCC(N)CC1CC1", "product": "[CH2]CC + N[CH]CC1CC1", "bond_dissociation_enthalpy_kj_per_mol": 344}
{"substituent": "carboxy", "molecule": "CCCC(N)CC(=O)O", "product": "[CH2]CC + N[CH]CC(=O)O", "bond_dissociation_enthalpy_kj_per_mol": 345}
{"substituent": "aminomethyl", "molecule": "CCCC(N)CCN", "product": "[CH2]CC + N[CH]CCN", "bond_dissociation_enthalpy_kj_per_mol": 343}

Deprotonation enthalpy

{"substituent": "mercapto", "molecule": "CC(=O)NCNc1cccc(S)c1", "product": "CC(=O)NC[N-]c1cccc(S)c1", "deprotonation_enthalpy_kj_per_mol": 1479}
{"substituent": "methylsulfonyl", "molecule": "CC(=O)NCNc1cccc(S(C)(=O)=O)c1", "product": "CC(=O)NC[N-]c1cccc(S(C)(=O)=O)c1", "deprotonation_enthalpy_kj_per_mol": 1455}
{"substituent": "phenyl", "molecule": "CC(=O)NCNc1cccc(-c2ccccc2)c1", "product": "CC(=O)NC[N-]c1cccc(-c2ccccc2)c1", "deprotonation_enthalpy_kj_per_mol": 1477}
{"substituent": "formyl", "molecule": "CC(=O)NCNc1cccc(C=O)c1", "product": "CC(=O)NC[N-]c1cccc(C=O)c1", "deprotonation_enthalpy_kj_per_mol": 1467}
{"substituent": "carboxy", "molecule": "CC(=O)NCNc1cccc(C(=O)O)c1", "product": "CC(=O)NC[N-]c1cccc(C(=O)O)c1", "deprotonation_enthalpy_kj_per_mol": 1473}
{"substituent": "hydroxymethyl", "molecule": "CC(=O)NCNc1cccc(CO)c1", "product": "CC(=O)NC[N-]c1cccc(CO)c1", "deprotonation_enthalpy_kj_per_mol": 1483}
{"substituent": "acetoxy", "molecule": "CC(=O)NCNc1cccc(OC(C)=O)c1", "product": "CC(=O)NC[N-]c1cccc(OC(C)=O)c1", "deprotonation_enthalpy_kj_per_mol": 1481}
{"substituent": "bromo", "molecule": "CC(=O)NCNc1cccc(Br)c1", "product": "CC(=O)NC[N-]c1cccc(Br)c1", "deprotonation_enthalpy_kj_per_mol": 1469}
{"substituent": "vinyl", "molecule": "C=Cc1cccc(NCNC(C)=O)c1", "product": "C=Cc1cccc([N-]CNC(C)=O)c1", "deprotonation_enthalpy_kj_per_mol": 1487}
{"substituent": "methoxy", "molecule": "COc1cccc(NCNC(C)=O)c1", "product": "COc1cccc([N-]CNC(C)=O)c1", "deprotonation_enthalpy_kj_per_mol": 1494}
{"substituent": "ethynyl", "molecule": "C#Cc1cccc(NCNC(C)=O)c1", "product": "C#Cc1cccc([N-]CNC(C)=O)c1", "deprotonation_enthalpy_kj_per_mol": 1472}
{"substituent": "dimethylamino", "molecule": "CC(=O)NCNc1cccc(N(C)C)c1", "product": "CC(=O)NC[N-]c1cccc(N(C)C)c1", "deprotonation_enthalpy_kj_per_mol": 1500}
{"substituent": "isopropyl", "molecule": "CC(=O)NCNc1cccc(C(C)C)c1", "product": "CC(=O)NC[N-]c1cccc(C(C)C)c1", "deprotonation_enthalpy_kj_per_mol": 1493}
{"substituent": "trifluoromethyl", "molecule": "CC(=O)NCNc1cccc(C(F)(F)F)c1", "product": "CC(=O)NC[N-]c1cccc(C(F)(F)F)c1", "deprotonation_enthalpy_kj_per_mol": 1464}
{"substituent": "cyclopropyl", "molecule": "CC(=O)NCNc1cccc(C2CC2)c1", "product": "CC(=O)NC[N-]c1cccc(C2CC2)c1", "deprotonation_enthalpy_kj_per_mol": 1492}
{"substituent": "ethyl", "molecule": "CCc1cccc(NCNC(C)=O)c1", "product": "CCc1cccc([N-]CNC(C)=O)c1", "deprotonation_enthalpy_kj_per_mol": 1496}
{"substituent": "hydroxy", "molecule": "CC(=O)NCNc1cccc(O)c1", "product": "CC(=O)NC[N-]c1cccc(O)c1", "deprotonation_enthalpy_kj_per_mol": 1483}
{"substituent": "cyano", "molecule": "CC(=O)NCNc1cccc(C#N)c1", "product": "CC(=O)NC[N-]c1cccc(C#N)c1", "deprotonation_enthalpy_kj_per_mol": 1448}
{"substituent": "carbamoyl", "molecule": "CC(=O)NCNc1cccc(C(N)=O)c1", "product": "CC(=O)NC[N-]c1cccc(C(N)=O)c1", "deprotonation_enthalpy_kj_per_mol": 1477}
{"substituent": "fluoro", "molecule": "CC(=O)NCNc1cccc(F)c1", "product": "CC(=O)NC[N-]c1cccc(F)c1", "deprotonation_enthalpy_kj_per_mol": 1474}